# Conformers (calculated, isolated molecules, atoms numbered as in the SMILES, hydrogens last, ±0.1 kcal/mol)

## CC(=O)Oc1ccc(C(C)C)[nH]1

conformer	shape	ΔE (kcal/mol)
1	C1-C2-O4-C5 180°; C2-O4-C5-C6 -179°; C7-C8-C9-C10 -118°; hydrogen bond N12-H···O3 2.03 Å	0.00
2	C1-C2-O4-C5 -180°; C2-O4-C5-C6 180°; C7-C8-C9-C10 -62°; hydrogen bond N12-H···O3 2.04 Å	0.83
3	C1-C2-O4-C5 178°; C2-O4-C5-C6 -1°; C7-C8-C9-C10 -6°	1.74
4	C1-C2-O4-C5 -180°; C2-O4-C5-C6 -1°; C7-C8-C9-C10 -118°	1.94
5	C1-C2-O4-C5 -1°; C2-O4-C5-C6 86°; C7-C8-C9-C10 -122°	4.67

## O=C(N[C@H](CO)c1cccnc1)[C@H]1CCc2ncncc2C1

conformer	shape	ΔE (kcal/mol)
1	O1-C2-N3-C4 0°; C2-N3-C4-C5 -47°; N3-C4-C5-O6 85°; C4-C5-O6-H27 -58°; N3-C4-C7-C8 51°; hydrogen bond O6-H···O1 1.81 Å	0.00
2	O1-C2-N3-C4 5°; C2-N3-C4-C5 -158°; N3-C4-C5-O6 -56°; C4-C5-O6-H27 -72°; N3-C4-C7-C8 29°	0.68
3	O1-C2-N3-C4 9°; C2-N3-C4-C5 -85°; N3-C4-C5-O6 55°; C4-C5-O6-H27 15°; N3-C4-C7-C8 64°; hydrogen bond O6-H···O1 1.92 Å	1.10
4	O1-C2-N3-C4 -7°; C2-N3-C4-C5 -171°; N3-C4-C5-O6 51°; C4-C5-O6-H27 72°; N3-C4-C7-C8 33°	1.87
5	O1-C2-N3-C4 10°; C2-N3-C4-C5 -85°; N3-C4-C5-O6 59°; C4-C5-O6-H27 7°; N3-C4-C7-C8 -124°; hydrogen bond O6-H···O1 1.90 Å	2.08

## O=C[C@H](/C=C/c1ccc(F)cc1)c1ccco1

conformer	shape	ΔE (kcal/mol)
1	O1-C2-C3-C4 -95°; C2-C3-C4-C5 -123°; C4-C5-C6-C7 167°; C2-C3-C13-C14 -128°	0.00
2	O1-C2-C3-C4 -2°; C2-C3-C4-C5 124°; C4-C5-C6-C7 10°; C2-C3-C13-C14 -119°	0.00
3	O1-C2-C3-C4 -114°; C2-C3-C4-C5 103°; C4-C5-C6-C7 167°; C2-C3-C13-C14 -109°	0.03
4	O1-C2-C3-C4 -2°; C2-C3-C4-C5 128°; C4-C5-C6-C7 20°; C2-C3-C13-C14 115°	0.06
5	O1-C2-C3-C4 -116°; C2-C3-C4-C5 108°; C4-C5-C6-C7 -166°; C2-C3-C13-C14 -109°	0.10

## O=C[C@H](/C=C\c1ccc(F)cc1)c1ccco1

conformer	shape	ΔE (kcal/mol)
1	O1-C2-C3-C4 -3°; C2-C3-C4-C5 142°; C4-C5-C6-C7 -144°; C2-C3-C13-C14 114°	0.00
2	O1-C2-C3-C4 -2°; C2-C3-C4-C5 132°; C4-C5-C6-C7 -138°; C2-C3-C13-C14 -107°	0.38
3	O1-C2-C3-C4 -24°; C2-C3-C4-C5 104°; C4-C5-C6-C7 -49°; C2-C3-C13-C14 -114°	0.47
4	O1-C2-C3-C4 -115°; C2-C3-C4-C5 102°; C4-C5-C6-C7 -38°; C2-C3-C13-C14 -22°	0.79

## COc1ccc(C2CC2)nc1

conformer	shape	ΔE (kcal/mol)
1	C1-O2-C3-C4 -180°; C5-C6-C7-C8 35°	0.00
2	C1-O2-C3-C4 -1°; C5-C6-C7-C8 -36°	0.30
3	C1-O2-C3-C4 -180°; C5-C6-C7-C8 -65°	1.60

## N#C[C@H](S[C@H]1CCC[C@H](O)C1)C1(Br)CNCNC1

conformer	shape	ΔE (kcal/mol)
1	C2-C3-S4-C5 124°; C3-S4-C5-C6 163°; C8-C9-O10-H28 61°; C2-C3-C12-Br13 -174°; S4 on C5 equatorial; O10 on C9 axial; C3 on C12 equatorial; Br13 on C12 axial	0.00
2	C2-C3-S4-C5 -37°; C3-S4-C5-C6 99°; C8-C9-O10-H28 57°; C2-C3-C12-Br13 -172°; S4 on C5 equatorial; O10 on C9 axial; C3 on C12 equatorial; Br13 on C12 axial	0.35
3	C2-C3-S4-C5 51°; C3-S4-C5-C6 59°; C8-C9-O10-H28 -61°; C2-C3-C12-Br13 61°; S4 on C5 equatorial; O10 on C9 axial; C3 on C12 equatorial; Br13 on C12 axial	0.90
4	C2-C3-S4-C5 -69°; C3-S4-C5-C6 65°; C8-C9-O10-H28 178°; C2-C3-C12-Br13 56°; S4 on C5 equatorial; O10 on C9 axial; C3 on C12 equatorial; Br13 on C12 axial	1.20
5	C2-C3-S4-C5 -32°; C3-S4-C5-C6 92°; C8-C9-O10-H28 179°; C2-C3-C12-Br13 66°	3.07